Reaction enthalpies from bond strengths, calculated (gas phase, 298.15 K, bond dissociation enthalpies in kJ/mol, from a machine-learned potential, ±3 kJ/mol)

NC(=O)c1cccc(NC(=O)CF)c1 + C → CC(=O)Nc1cccc(C(N)=O)c1 + CF; broken C-C in NC(=O)c1cccc(NC(=O)CF)c1 373.4, C-H in C 438.0; formed C-C in CC(=O)Nc1cccc(C(N)=O)c1 369.7, C-H in CF 422.7; ΔH 811.4 - 792.4 = 19.0 kJ/mol

C#Cc1nnon1 + S → C#CS + c1nnon1; broken C-C in C#Cc1nnon1 610.6, S-H in S 380.5; formed C-S in C#CS 449.8, C-H in c1nnon1 515.0; ΔH 991.1 - 964.8 = 26.3 kJ/mol

CSc1cc(CO)c(C(C)(C)C)o1 + ClCl → Cl + CSc1oc(C(C)(C)C)c(CO)c1Cl; broken H-C in CSc1cc(CO)c(C(C)(C)C)o1 497.2, Cl-Cl in ClCl 242.0; formed H-Cl in Cl 431.1, C-Cl in CSc1oc(C(C)(C)C)c(CO)c1Cl 426.7; ΔH 739.2 - 857.8 = -118.6 kJ/mol

CC(=O)OC(CS)c1ccccc1 + O → CC(=O)O + OC(CS)c1ccccc1; broken C-O in CC(=O)OC(CS)c1ccccc1 421.3, O-H in O 496.4; formed C-O in CC(=O)O 457.5, O-H in OC(CS)c1ccccc1 451.2; ΔH 917.7 - 908.7 = 9.0 kJ/mol

O=[N+]([O-])c1ccc2cccc(Cl)c2c1 + O → O=[N+]([O-])c1ccc2cccc(O)c2c1 + Cl; broken C-Cl in O=[N+]([O-])c1ccc2cccc(Cl)c2c1 405.5, O-H in O 496.4; formed C-O in O=[N+]([O-])c1ccc2cccc(O)c2c1 471.0, Cl-H in Cl 431.1; ΔH 901.9 - 902.1 = -0.2 kJ/mol